# Conformers (computed, isolated molecules, atoms numbered as in the SMILES, hydrogens last, ±0.1 kcal/mol)

## C=Cc1nc(C(N)=O)co1

conformer	shape	relative energy (kcal/mol)
1	C1-C2-C3-N4 -179°; N4-C5-C6-N7 0°; C5-C6-N7-H14 0°	0.00
2	C1-C2-C3-N4 1°; N4-C5-C6-N7 1°; C5-C6-N7-H14 -179°	0.61
3	C1-C2-C3-N4 -179°; N4-C5-C6-N7 158°; C5-C6-N7-H14 -28°	6.70
4	C1-C2-C3-N4 3°; N4-C5-C6-N7 159°; C5-C6-N7-H14 -28°	7.11

16
C=Cc1nc(C(N)=O)co1 conformer 1, 0.00 kcal/mol
C 2.61 0.61 -2.12
C 1.98 0.87 -0.96
C 0.76 0.21 -0.55
N 0.09 0.41 0.54
C -0.99 -0.45 0.46
C -2.03 -0.56 1.50
N -1.83 0.27 2.55
O -2.96 -1.33 1.40
C -0.91 -1.14 -0.71
O 0.21 -0.72 -1.36
H 3.52 1.13 -2.38
H 2.22 -0.12 -2.82
H 2.36 1.59 -0.26
H -1.03 0.87 2.57
H -2.49 0.25 3.31
H -1.52 -1.89 -1.17

16
C=Cc1nc(C(N)=O)co1 conformer 2, 0.61 kcal/mol
C -1.09 -1.69 -2.39
C -0.32 -0.59 -2.38
C 0.09 0.06 -1.15
N -0.17 -0.25 0.08
C 0.47 0.72 0.83
C 0.45 0.76 2.31
N -0.25 -0.25 2.86
O 1.01 1.64 2.94
C 1.09 1.59 -0.01
O 0.85 1.18 -1.28
H -1.43 -2.13 -1.47
H -1.37 -2.15 -3.32
H 0.03 -0.14 -3.29
H -0.33 -0.30 3.86
H -0.70 -0.93 2.28
H 1.69 2.47 0.14

16
C=Cc1nc(C(N)=O)co1 conformer 3, 6.70 kcal/mol
C -2.73 -1.04 1.96
C -2.40 -0.29 0.90
C -1.06 -0.19 0.37
N -0.67 0.54 -0.63
C 0.69 0.30 -0.72
C 1.53 0.92 -1.78
N 2.87 0.97 -1.48
O 1.08 1.28 -2.84
C 1.05 -0.58 0.24
O -0.06 -0.91 0.95
H -1.99 -1.63 2.48
H -3.75 -1.08 2.31
H -3.13 0.30 0.37
H 3.14 1.02 -0.51
H 3.44 1.47 -2.13
H 1.97 -1.07 0.51

16
C=Cc1nc(C(N)=O)co1 conformer 4, 7.11 kcal/mol
C -2.74 0.99 1.73
C -2.46 0.80 0.44
C -1.14 0.41 -0.01
N -0.09 0.13 0.69
C 0.88 -0.18 -0.25
C 2.27 -0.52 0.14
N 2.97 -1.24 -0.80
O 2.77 -0.15 1.18
C 0.35 -0.07 -1.49
O -0.95 0.31 -1.36
H -3.73 1.29 2.04
H -1.98 0.86 2.48
H -3.20 0.94 -0.34
H 2.45 -1.82 -1.44
H 3.87 -1.56 -0.52
H 0.73 -0.18 -2.49

## C=Cc1nc(Cc2ccccc2)co1

conformer	shape	relative energy (kcal/mol)
1	C1-C2-C3-N4 -179°; N4-C5-C6-C7 -177°; C5-C6-C7-C8 91°	0.00
2	C1-C2-C3-N4 0°; N4-C5-C6-C7 180°; C5-C6-C7-C8 -92°	0.51
3	C1-C2-C3-N4 -179°; N4-C5-C6-C7 73°; C5-C6-C7-C8 -65°	0.80
4	C1-C2-C3-N4 179°; N4-C5-C6-C7 -66°; C5-C6-C7-C8 -65°	1.06
5	C1-C2-C3-N4 1°; N4-C5-C6-C7 73°; C5-C6-C7-C8 114°	1.31

## C=Cc1nc(Cl)co1

conformer	shape	relative energy (kcal/mol)
1	C1-C2-C3-N4 -179°	0.00
2	C1-C2-C3-N4 -1°	0.38

12
C=Cc1nc(Cl)co1 conformer 1, 0.00 kcal/mol
C -0.45 -0.09 -2.37
C 0.02 -0.81 -1.35
C 0.11 -0.32 0.01
N 0.57 -0.96 1.04
C 0.45 -0.06 2.08
Cl 0.92 -0.45 3.67
C -0.08 1.10 1.63
O -0.30 0.95 0.29
H -0.79 0.93 -2.23
H -0.49 -0.51 -3.36
H 0.36 -1.82 -1.47
H -0.33 2.04 2.08

12
C=Cc1nc(Cl)co1 conformer 2, 0.38 kcal/mol
C -2.34 -0.15 0.68
C -1.24 0.60 0.72
C 0.00 0.19 0.10
N 0.27 -0.91 -0.55
C 1.58 -0.77 -0.91
Cl 2.41 -1.97 -1.79
C 2.07 0.41 -0.47
O 1.05 1.04 0.19
H -3.26 0.19 1.15
H -2.34 -1.10 0.18
H -1.22 1.56 1.21
H 3.02 0.91 -0.53

## CC(=O)Nc1coc(C(C)C)n1

conformer	shape	relative energy (kcal/mol)
1	C1-C2-N4-C5 -179°; C2-N4-C5-C6 -1°; O7-C8-C9-C10 61°	0.00
2	C1-C2-N4-C5 179°; C2-N4-C5-C6 1°; O7-C8-C9-C10 -118°	0.32
3	C1-C2-N4-C5 -1°; C2-N4-C5-C6 1°; O7-C8-C9-C10 62°	4.05
4	C1-C2-N4-C5 0°; C2-N4-C5-C6 0°; O7-C8-C9-C10 118°	4.28
5	C1-C2-N4-C5 0°; C2-N4-C5-C6 -180°; O7-C8-C9-C10 62°	5.78

## CC(=O)Nc1coc(NC(C)=O)n1

conformer	shape	relative energy (kcal/mol)
1	C1-C2-N4-C5 -180°; C2-N4-C5-C6 0°; O7-C8-N9-C10 179°; C8-N9-C10-C11 0°	0.00
2	C1-C2-N4-C5 -179°; C2-N4-C5-C6 -1°; O7-C8-N9-C10 0°; C8-N9-C10-C11 0°	0.98
3	C1-C2-N4-C5 -179°; C2-N4-C5-C6 0°; O7-C8-N9-C10 -2°; C8-N9-C10-C11 -179°	2.88
4	C1-C2-N4-C5 178°; C2-N4-C5-C6 1°; O7-C8-N9-C10 1°; C8-N9-C10-C11 178°	2.98
5	C1-C2-N4-C5 179°; C2-N4-C5-C6 0°; O7-C8-N9-C10 -180°; C8-N9-C10-C11 -179°	3.70

## CC(=O)Nc1coc(O)n1

conformer	shape	relative energy (kcal/mol)
1	C1-C2-N4-C5 179°; C2-N4-C5-C6 0°; O7-C8-O9-H16 -180°	0.00
2	C1-C2-N4-C5 -179°; C2-N4-C5-C6 0°; O7-C8-O9-H16 0°	1.51
3	C1-C2-N4-C5 -1°; C2-N4-C5-C6 1°; O7-C8-O9-H16 -180°	3.91
4	C1-C2-N4-C5 -1°; C2-N4-C5-C6 -179°; O7-C8-O9-H16 180°	5.80
5	C1-C2-N4-C5 0°; C2-N4-C5-C6 0°; O7-C8-O9-H16 -1°	5.84

16
CC(=O)Nc1coc(O)n1 conformer 1, 0.00 kcal/mol
C 2.43 1.64 0.89
C 1.18 0.79 1.01
O 0.73 0.44 2.08
N 0.60 0.42 -0.17
C -0.54 -0.36 -0.24
C -1.30 -0.92 0.72
O -2.32 -1.60 0.06
C -2.08 -1.38 -1.22
O -2.94 -1.94 -2.06
N -1.04 -0.66 -1.50
H 3.28 1.05 1.22
H 2.61 1.98 -0.13
H 2.33 2.49 1.55
H 0.99 0.72 -1.05
H -1.28 -0.95 1.79
H -2.65 -1.71 -2.95

16
CC(=O)Nc1coc(O)n1 conformer 2, 1.51 kcal/mol
C -2.13 -1.85 -1.28
C -0.86 -1.41 -0.61
O 0.03 -2.18 -0.31
N -0.76 -0.07 -0.35
C 0.35 0.51 0.25
C 1.50 -0.03 0.70
O 2.25 1.04 1.20
C 1.47 2.10 1.00
O 1.93 3.28 1.39
N 0.33 1.88 0.44
H -2.85 -1.05 -1.41
H -1.88 -2.27 -2.25
H -2.58 -2.64 -0.69
H -1.50 0.55 -0.60
H 1.92 -1.01 0.75
H 2.80 3.15 1.77

16
CC(=O)Nc1coc(O)n1 conformer 3, 3.91 kcal/mol
C 0.87 1.94 -1.18
C -0.52 1.45 -1.47
O -1.25 1.98 -2.29
N -0.97 0.36 -0.77
C -0.33 -0.41 0.19
C 0.89 -0.38 0.77
O 0.94 -1.44 1.67
C -0.25 -2.01 1.55
O -0.45 -3.07 2.32
N -1.06 -1.48 0.70
H 0.96 2.21 -0.13
H 1.60 1.16 -1.39
H 1.07 2.80 -1.80
H -1.90 0.06 -1.00
H 1.77 0.23 0.71
H -1.34 -3.39 2.13

16
CC(=O)Nc1coc(O)n1 conformer 4, 5.80 kcal/mol
C -2.16 -0.43 -0.52
C -1.18 -0.49 -1.65
O -1.52 -0.74 -2.79
N 0.16 -0.25 -1.40
C 0.83 0.08 -0.24
C 2.16 0.31 -0.11
O 2.39 0.60 1.23
C 1.19 0.52 1.78
O 1.15 0.76 3.08
N 0.21 0.21 1.00
H -1.90 -1.15 0.25
H -2.15 0.55 -0.05
H -3.14 -0.65 -0.92
H 0.71 -0.31 -2.24
H 3.01 0.32 -0.77
H 0.23 0.66 3.35